Geometry of C=C[C@H](S/C=C/c1ccc(Cl)cc1)P(C)C, C13H16ClPS, calculated (gas phase, Å, at the energy minimum)

Rotational constants (GHz): 1.103, 0.116, 0.109

32
C13H16ClPS
C -2.56 -1.59 -0.29
C -2.47 -0.75 0.75
C -2.02 0.66 0.63
S -0.51 0.94 1.61
C 0.61 -0.05 0.72
C 1.93 0.18 0.69
C 2.92 -0.67 0.03
C 4.23 -0.20 -0.12
C 5.21 -0.95 -0.75
C 4.88 -2.20 -1.26
Cl 6.09 -3.15 -2.05
C 3.59 -2.70 -1.12
C 2.62 -1.94 -0.48
P -3.32 1.83 1.30
C -4.62 1.49 0.05
C -2.67 3.40 0.61
H -2.30 -1.27 -1.29
H -2.89 -2.61 -0.15
H -2.72 -1.09 1.75
H -1.81 0.92 -0.41
H 0.16 -0.91 0.22
H 2.31 1.07 1.17
H 4.48 0.78 0.28
H 6.21 -0.57 -0.86
H 3.35 -3.68 -1.51
H 1.63 -2.36 -0.36
H -4.24 1.54 -0.97
H -5.05 0.50 0.22
H -5.41 2.23 0.17
H -2.44 3.32 -0.46
H -3.41 4.18 0.75
H -1.76 3.69 1.14